# Dissociation curves (calculated, gas phase, molecules kept rigid in the shapes that they have in contact, zero with the same shapes far apart, machine-learned potential, ±0.1 kcal/mol)

## C=COCCCl and CS, Cl···S

{"distance_angstrom": 3.61, "interaction_energy_kcal_per_mol": -3.3}
{"distance_angstrom": 3.81, "interaction_energy_kcal_per_mol": -4.3}
{"distance_angstrom": 4.01, "interaction_energy_kcal_per_mol": -4.6}
{"distance_angstrom": 4.21, "interaction_energy_kcal_per_mol": -4.4}
{"distance_angstrom": 4.41, "interaction_energy_kcal_per_mol": -4.1}
{"distance_angstrom": 4.71, "interaction_energy_kcal_per_mol": -3.4}
{"distance_angstrom": 5.01, "interaction_energy_kcal_per_mol": -2.7}
{"distance_angstrom": 5.51, "interaction_energy_kcal_per_mol": -1.9}
{"distance_angstrom": 6.01, "interaction_energy_kcal_per_mol": -1.3}
{"distance_angstrom": 7.01, "interaction_energy_kcal_per_mol": -0.6}
{"distance_angstrom": 8.01, "interaction_energy_kcal_per_mol": -0.3}
{"distance_angstrom": 10.01, "interaction_energy_kcal_per_mol": -0.1}

## C=CCC#[N+][O-] and c1ccoc1, C···C

{"distance_angstrom": 2.91, "interaction_energy_kcal_per_mol": -2.3}
{"distance_angstrom": 3.11, "interaction_energy_kcal_per_mol": -4.4}
{"distance_angstrom": 3.31, "interaction_energy_kcal_per_mol": -4.9}
{"distance_angstrom": 3.51, "interaction_energy_kcal_per_mol": -4.6}
{"distance_angstrom": 3.71, "interaction_energy_kcal_per_mol": -4.0}
{"distance_angstrom": 4.01, "interaction_energy_kcal_per_mol": -3.1}
{"distance_angstrom": 4.31, "interaction_energy_kcal_per_mol": -2.4}
{"distance_angstrom": 4.81, "interaction_energy_kcal_per_mol": -1.5}
{"distance_angstrom": 5.31, "interaction_energy_kcal_per_mol": -0.9}
{"distance_angstrom": 6.31, "interaction_energy_kcal_per_mol": -0.4}
{"distance_angstrom": 7.31, "interaction_energy_kcal_per_mol": -0.2}
{"distance_angstrom": 9.31, "interaction_energy_kcal_per_mol": -0.1}